Computed geometry (gas phase, Å, at the energy minimum):

42
C14H20N4O3S
H 2.3507 0.1338 -1.4706
C 0.5432 1.3407 -1.1458
H 0.7266 3.4402 -1.6344
H -1.5087 0.2657 2.1241
O -3.3840 -0.3415 -0.4778
H 0.8197 -1.2877 -2.2544
N -1.2446 -0.4157 -3.3051
C 1.3201 -1.9216 -0.2891
H 2.0063 2.8725 2.9306
H -1.1462 -1.4195 1.7587
H -1.3844 -1.4078 -0.1838
S 3.1690 -2.6643 1.0088
C -0.2775 0.4293 -0.1923
H -1.2333 -0.8701 4.1619
H -4.3231 -0.1280 -0.4571
C -0.7203 -0.4907 2.1369
C 1.3861 -1.0937 0.8689
C -3.0366 -0.2432 -1.7841
C 1.5513 2.0625 2.4162
C 1.0529 1.1486 1.8087
H 1.3324 -1.7251 3.4325
C 0.2160 2.8140 -0.9022
C -0.7975 -0.8414 -0.9014
O -3.8188 0.0708 -2.6541
N -1.7277 -0.5346 -1.9893
C 2.0604 1.1390 -1.1712
H -1.5301 0.4916 -3.6572
C 0.3294 -1.7382 -1.3924
H 0.5287 3.1304 0.0909
N 2.3841 -1.4053 1.6775
H 0.1880 1.1049 -2.1510
H -1.1691 0.9949 0.0882
H -1.7357 -1.0957 -3.8747
H 2.4910 1.8280 -1.8983
H 0.1848 0.1591 3.9874
O 0.4554 -1.8890 3.7926
N 2.2666 -2.8437 -0.3302
C -0.3193 -0.7234 3.5878
C 0.3902 0.0118 1.1597
H -0.0574 -2.7050 -1.7135
H -0.8558 2.9945 -0.9948
H 2.5173 1.3529 -0.2068

Structure: C#C[C@]1(CCO)c2nsnc2C[C@H](N(N)C(=O)O)[C@@H]1C(C)C

39
C15H15FN4O3S
H 1.8668 0.6413 -2.9846
O 0.0758 0.0906 -4.4928
C -0.2705 2.5148 -1.1764
N -1.8248 3.3734 0.1381
H 1.5774 3.0661 -2.0799
O -0.8122 3.6803 -0.8518
S -0.8214 -0.1513 -3.3998
N -1.8218 2.1345 0.3222
C 0.3642 -0.3707 0.6338
C -1.7853 -0.7297 -0.4681
H 1.0090 -2.3049 5.9292
F 0.8334 -1.3750 -1.8554
H 1.3174 0.1492 0.5619
N 2.5071 -1.2021 5.0469
H 0.3359 2.5088 -3.1962
H -1.1926 -0.5838 2.1237
C 0.2297 -0.1314 -1.8730
H 3.7958 -0.0317 3.9540
C -0.8690 1.5341 -0.4655
H -2.0092 -1.8004 -4.4361
C 1.2557 -1.6629 5.0934
N 1.9597 -0.0403 3.0332
C -2.7838 -1.3815 -0.2988
H -3.6801 -1.9383 -0.1746
H -0.4134 0.9901 2.1148
H -0.5276 -2.4653 -3.6857
C 1.3198 0.9168 -2.0871
C 0.7734 2.3440 -2.2106
C -0.5543 0.0680 -0.5388
H -1.9630 -2.0838 -2.6687
C 0.3097 -1.3462 4.1314
O -1.9342 0.7242 -3.1853
C -1.3843 -1.8155 -3.5449
H 0.5584 -1.4380 0.5337
C 0.7066 -0.5090 3.0946
H 1.9989 0.8495 -1.2384
C 2.7849 -0.4136 4.0093
H -0.6985 -1.7298 4.1863
C -0.2337 -0.0807 2.0062

Structure: C#C[C@]1(CCc2ccncn2)c2nnoc2CC[C@]1(F)S(C)(=O)=O

30
C12H9FN4O4
H -0.3256 -3.2209 1.4084
O 0.3361 -0.8098 0.7951
O -0.0807 1.7803 1.7940
C 1.0724 -0.7861 -1.4718
H 1.0777 1.8785 -1.1857
C 2.4952 0.6038 1.7137
C 3.4693 0.7673 -0.5285
C 2.2046 0.6801 0.3076
C 1.0071 -0.1075 -0.1927
C -0.8674 -1.3944 0.4604
C -1.9157 -0.7454 -0.2120
O -0.4397 3.1377 0.1354
F 3.1705 1.0910 -1.8344
C 2.8667 0.5267 2.8559
H 3.9878 -0.1900 -0.5199
C -1.1002 -2.6842 0.8769
O -1.7189 0.5095 -0.6166
C -3.1771 -2.6122 0.0078
N 0.0878 2.1616 0.6521
H 4.1110 1.5450 -0.1199
H 3.1546 0.4654 3.8765
N -3.0601 -1.3566 -0.4424
H -3.0774 0.6305 -2.1846
H -4.1229 -3.0982 -0.1866
N 1.0915 -1.3681 -2.4710
H -3.6838 1.1820 -0.6107
H -2.4659 2.1598 -1.4782
C 0.9892 1.4101 -0.2198
C -2.8209 1.1572 -1.2698
N -2.2653 -3.3129 0.6609

Structure: C#C[C@]1(CF)[C@H]([N+](=O)[O-])[C@]1(C#N)Oc1cncnc1OC

30
C12H9FN4O4
C 1.8614 2.3176 -1.3234
H -5.4039 -0.8698 -0.0915
H -0.4309 1.2735 1.5090
N 3.1276 -0.0138 -1.3474
C -1.1224 0.9132 0.7673
C -1.9665 -0.2841 1.1513
C -1.8147 -0.7966 2.5774
H 4.6846 -1.2314 -1.9133
C 3.7547 -1.1964 -1.3634
O -2.3634 1.6925 -1.0069
H 2.8564 2.5546 -0.9584
C -1.0656 -0.7518 -1.1934
C -0.7993 -0.4391 0.1941
O -1.2399 3.1138 0.1981
O 0.3134 -1.0869 0.7259
C -4.4177 -0.6946 0.2621
N -1.6240 1.9872 -0.0842
C -3.2932 -0.4758 0.6315
H -1.6694 -1.8753 2.5665
N 3.3593 -2.3157 -0.7803
C 1.9951 0.0540 -0.6770
O 1.3187 1.2020 -0.5986
N -1.1800 -1.0800 -2.2962
C 2.1962 -2.2398 -0.1175
H 1.1713 3.1319 -1.1330
H 1.8311 -3.1350 0.3683
H -2.7154 -0.5448 3.1328
C 1.4678 -1.0767 -0.0303
F -0.7405 -0.2188 3.2140
H 1.9094 2.0862 -2.3836

Structure: C#C[C@]1(CF)[C@H]([N+](=O)[O-])[C@@]1(C#N)Oc1cncnc1OC

30
C12H9FN4O4
C 0.1837 1.8775 -2.9244
C 0.6981 1.4944 -0.5183
F -1.4293 3.7164 -1.2460
N 0.5504 2.0396 0.8331
C 0.5831 -0.7150 -1.7161
H -2.3409 2.1780 -2.1570
N 0.1989 -2.6410 2.1060
H 2.6794 -1.7356 2.0690
N 1.1485 -1.5438 -2.2913
C -0.9804 -1.3200 0.5302
C -0.7955 -3.5286 1.9804
H 2.7618 0.0412 2.2862
N -1.8650 -3.4241 1.2091
C 0.1075 -1.5380 1.3909
C -1.9407 -2.3026 0.4771
O -1.1827 -0.1656 -0.2002
H 1.7624 -0.9614 3.3765
H -2.1055 2.0283 -0.3910
H -2.8001 -2.1772 -0.1683
H -0.7075 -4.4251 2.5778
C 2.1379 -0.8414 2.3645
H 1.0270 2.1767 -5.0060
H 1.7313 1.5209 -0.8218
O 1.0501 -0.5994 1.4591
C -1.6661 2.3595 -1.3228
O 1.5976 2.3488 1.3810
C 0.6325 2.0356 -4.0299
O -0.5609 2.1341 1.3207
C -0.3509 1.6655 -1.6028
C -0.1246 0.3023 -0.9659

Structure: C#C[C@]1(CF)[C@@H]([N+](=O)[O-])[C@@]1(C#N)Oc1cncnc1OC